Proton affinities (computed, gas phase, 298.15 K, from a machine-learned potential, ±2 kJ/mol)

CC(C)C(C#N)COc1ccccc1

ion formed: atom; proton affinity (kJ/mol)
CC(C)C(C#[NH+])COc1ccccc1: N; 816.5
CC(C)C(C#N)C[OH+]c1ccccc1: O; 792.2

O=C(NC1CCCC(Sc2cc[nH]n2)C1)C1CCOCC1

O=C(NC1CCCC(Sc2cc[nH][nH+]2)C1)C1CCOCC1: N; 959.3
[OH+]=C(NC1CCCC(Sc2cc[nH]n2)C1)C1CCOCC1: O; 955.2
O=C(NC1CCCC(Sc2cc[nH]n2)C1)C1CC[OH+]CC1: O; 870.9
O=C(NC1CCCC([SH+]c2cc[nH]n2)C1)C1CCOCC1: S; 870.3

N#Cc1cccc(CN)c1

N#Cc1cccc(C[NH3+])c1: N; 889.1
[NH+]#Cc1cccc(CN)c1: N; 829.7

C#Cc1cnc(OC)cn1

C#Cc1cnc(OC)c[nH+]1: N; 900.6
C#Cc1c[nH+]c(OC)cn1: N; 879.6
C#Cc1cnc([OH+]C)cn1: O; 741.7